**Computed electron affinities of radicals (isolated molecules, 298.15 K, ±2 kJ/mol)**

radical	anion	electron affinity (kJ/mol)
NCC[N]C(=O)NCCO	NCC[N-]C(=O)NCCO	281.2
NCCNC(=O)[N]CCO	NCCNC(=O)[N-]CCO	278.2
NCCNC(=O)NCC[O]	NCCNC(=O)NCC[O-]	291.9
NCC[N]C(=O)NCCl	NCC[N-]C(=O)NCCl	295.2
NCC[N]C(=O)NCF	NCC[N-]C(=O)NCF	284.2
NCCNC(=O)[N]CF	NCCNC(=O)[N-]CF	272.0
NCC[N]C(=O)NCN	NCC[N-]C(=O)NCN	260.5
NCCNC(=O)[N]CN	NCCNC(=O)[N-]CN	254.7
[NH]CNC(=O)NCCN	[NH-]CNC(=O)NCCN	188.9
[NH]CCNC(=O)NCO	[NH-]CCNC(=O)NCO	147.8
NCC[N]C(=O)NCO	NCC[N-]C(=O)NCO	275.9
NCCNC(=O)[N]CO	NCCNC(=O)[N-]CO	272.7
NCCNC(=O)NC[O]	NCCNC(=O)NC[O-]	269.4
NCC[N]C(=O)NCS	NCC[N-]C(=O)NCS	279.0
NCCNC(=O)[N]CS	NCCNC(=O)[N-]CS	271.9
NCCNC(=O)NC[S]	NCCNC(=O)NC[S-]	270.7